Bond dissociation enthalpies, computed (isolated molecules, 298.15 K, from a machine-learned potential, ±2 kJ/mol)

COC1COCCC(N(C)C)C1

{"bond": "C-H", "radicals_formed": "COC1[CH]C(N(C)C)CCOC1 + hydrogen atom, [H]", "bond_dissociation_enthalpy_kj_per_mol": 411}
{"bond": "C-H", "radicals_formed": "COC1COC[CH]C(N(C)C)C1 + hydrogen atom, [H]", "bond_dissociation_enthalpy_kj_per_mol": 409}
{"bond": "C-H", "radicals_formed": "COC1CO[CH]CC(N(C)C)C1 + hydrogen atom, [H]", "bond_dissociation_enthalpy_kj_per_mol": 408}
{"bond": "C-H", "radicals_formed": "COC1[CH]OCCC(N(C)C)C1 + hydrogen atom, [H]", "bond_dissociation_enthalpy_kj_per_mol": 403}
{"bond": "C-H", "radicals_formed": "[CH2]OC1COCCC(N(C)C)C1 + hydrogen atom, [H]", "bond_dissociation_enthalpy_kj_per_mol": 401}
{"bond": "C-H", "radicals_formed": "CO[C]1COCCC(N(C)C)C1 + hydrogen atom, [H]", "bond_dissociation_enthalpy_kj_per_mol": 387}
{"bond": "C-H", "radicals_formed": "COC1COCC[C](N(C)C)C1 + hydrogen atom, [H]", "bond_dissociation_enthalpy_kj_per_mol": 383}
{"bond": "C-H", "radicals_formed": "[CH2]N(C)C1CCOCC(OC)C1 + hydrogen atom, [H]", "bond_dissociation_enthalpy_kj_per_mol": 381}
{"bond": "C-O", "radicals_formed": "methoxy radical, C[O] + CN(C)C1C[CH]COCC1", "bond_dissociation_enthalpy_kj_per_mol": 349}
{"bond": "C-O", "radicals_formed": "methyl radical, [CH3] + CN(C)C1CCOCC([O])C1", "bond_dissociation_enthalpy_kj_per_mol": 346}
{"bond": "C-N", "radicals_formed": "C[N]C1CCOCC(OC)C1 + methyl radical, [CH3]", "bond_dissociation_enthalpy_kj_per_mol": 322}
{"bond": "C-N", "radicals_formed": "COC1C[CH]CCOC1 + C[N]C", "bond_dissociation_enthalpy_kj_per_mol": 318}

COC1COCS1

{"bond": "C-H", "radicals_formed": "[CH2]OC1COCS1 + hydrogen atom, [H]", "bond_dissociation_enthalpy_kj_per_mol": 408}
{"bond": "C-H", "radicals_formed": "COC1[CH]OCS1 + hydrogen atom, [H]", "bond_dissociation_enthalpy_kj_per_mol": 396}
{"bond": "C-H", "radicals_formed": "CO[C]1COCS1 + hydrogen atom, [H]", "bond_dissociation_enthalpy_kj_per_mol": 393}
{"bond": "C-H", "radicals_formed": "COC1CO[CH]S1 + hydrogen atom, [H]", "bond_dissociation_enthalpy_kj_per_mol": 381}
{"bond": "C-O", "radicals_formed": "methyl radical, [CH3] + [O]C1COCS1", "bond_dissociation_enthalpy_kj_per_mol": 344}
{"bond": "C-O", "radicals_formed": "methoxy radical, C[O] + [CH]1COCS1", "bond_dissociation_enthalpy_kj_per_mol": 338}